Computed conformers (gas phase, atoms numbered as in the SMILES, hydrogens last, ±0.1 kcal/mol)

CC[C@@H]1CC[C@H](CCO)CC[C@@]1(N)C(F)(F)F:

conformer: shape | relative energy (kcal/mol)
- 1: C1-C2-C3-C4 -55°; C5-C6-C7-C8 58°; C6-C7-C8-O9 60°; C7-C8-O9-H33 -64°; C11-C12-N13-H38 57° | 0.00
- 2: C1-C2-C3-C4 -75°; C5-C6-C7-C8 177°; C6-C7-C8-O9 80°; C7-C8-O9-H33 178°; C11-C12-N13-H38 168° | 0.24
- 3: C1-C2-C3-C4 -77°; C5-C6-C7-C8 176°; C6-C7-C8-O9 -175°; C7-C8-O9-H33 -178°; C11-C12-N13-H38 52° | 1.01
- 4: C1-C2-C3-C4 -71°; C5-C6-C7-C8 171°; C6-C7-C8-O9 79°; C7-C8-O9-H33 176°; C11-C12-N13-H38 170° | 1.02
- 5: C1-C2-C3-C4 -54°; C5-C6-C7-C8 -49°; C6-C7-C8-O9 -55°; C7-C8-O9-H33 -59°; C11-C12-N13-H38 58° | 1.19

CC[C@@H]1CC[C@@H](CO[C@@H]2[C@@H](F)[C@@H]3C[C@@H]3[C@@H]2[P@](C)CCl)CNC1:

- 1: C1-C2-C3-C4 -73°; C5-C6-C7-O8 71°; C6-C7-O8-C9 178°; C7-O8-C9-C10 -83°; C14-C15-P16-C17 75° | 0.00
- 2: C1-C2-C3-C4 -177°; C5-C6-C7-O8 -174°; C6-C7-O8-C9 74°; C7-O8-C9-C10 -102°; C14-C15-P16-C17 176° | 1.23
- 3: C1-C2-C3-C4 69°; C5-C6-C7-O8 61°; C6-C7-O8-C9 -168°; C7-O8-C9-C10 -64°; C14-C15-P16-C17 158° | 1.40
- 4: C1-C2-C3-C4 -60°; C5-C6-C7-O8 -171°; C6-C7-O8-C9 -112°; C7-O8-C9-C10 -81°; C14-C15-P16-C17 60° | 1.54
- 5: C1-C2-C3-C4 -72°; C5-C6-C7-O8 -63°; C6-C7-O8-C9 107°; C7-O8-C9-C10 -142°; C14-C15-P16-C17 61° | 1.70

CC[C@@H]1CC[C@@H](CO[C@H]2[C@H](F)[C@@H]3C[C@@H]3[C@@H]2[P@](C)CCl)CNC1:

- 1: C1-C2-C3-C4 55°; C5-C6-C7-O8 -170°; C6-C7-O8-C9 177°; C7-O8-C9-C10 74°; C14-C15-P16-C17 159° | 0.00
- 2: C1-C2-C3-C4 -162°; C5-C6-C7-O8 -59°; C6-C7-O8-C9 -177°; C7-O8-C9-C10 74°; C14-C15-P16-C17 -81° | 3.15
- 3: C1-C2-C3-C4 73°; C5-C6-C7-O8 -174°; C6-C7-O8-C9 -179°; C7-O8-C9-C10 74°; C14-C15-P16-C17 173° | 3.46
- 4: C1-C2-C3-C4 -163°; C5-C6-C7-O8 -64°; C6-C7-O8-C9 174°; C7-O8-C9-C10 79°; C14-C15-P16-C17 59° | 3.77
- 5: C1-C2-C3-C4 73°; C5-C6-C7-O8 179°; C6-C7-O8-C9 65°; C7-O8-C9-C10 58°; C14-C15-P16-C17 -83° | 4.52

CC[C@H]1CC[C@@](Cc2sccc2P(C)C)(CC(C)C)CC1:

- 1: C1-C2-C3-C4 63°; C5-C6-C7-C8 55°; C6-C7-C8-S9 85°; C11-C12-P13-C14 41°; C5-C6-C16-C17 178°; C2 on C3 equatorial; C7 on C6 equatorial; C16 on C6 axial | 0.00
- 2: C1-C2-C3-C4 179°; C5-C6-C7-C8 172°; C6-C7-C8-S9 61°; C11-C12-P13-C14 51°; C5-C6-C16-C17 -62° | 4.65
- 3: C1-C2-C3-C4 58°; C5-C6-C7-C8 -70°; C6-C7-C8-S9 85°; C11-C12-P13-C14 -56°; C5-C6-C16-C17 -172° | 4.98
- 4: C1-C2-C3-C4 61°; C5-C6-C7-C8 -178°; C6-C7-C8-S9 -81°; C11-C12-P13-C14 57°; C5-C6-C16-C17 53° | 5.88
- 5: C1-C2-C3-C4 169°; C5-C6-C7-C8 -179°; C6-C7-C8-S9 -79°; C11-C12-P13-C14 57°; C5-C6-C16-C17 41° | 6.08

CC[C@H]1CC[C@](Cc2sccc2P(C)C)(CC(C)C)CC1:

- 1: C1-C2-C3-C4 62°; C5-C6-C7-C8 56°; C6-C7-C8-S9 88°; C11-C12-P13-C14 43°; C5-C6-C16-C17 80°; C2 on C3 axial; C7 on C6 equatorial; C16 on C6 axial | 0.00
- 2: C1-C2-C3-C4 179°; C5-C6-C7-C8 -65°; C6-C7-C8-S9 78°; C11-C12-P13-C14 43°; C5-C6-C16-C17 -57° | 3.40
- 3: C1-C2-C3-C4 58°; C5-C6-C7-C8 172°; C6-C7-C8-S9 91°; C11-C12-P13-C14 137°; C5-C6-C16-C17 39°; C2 on C3 axial; C7 on C6 equatorial; C16 on C6 axial | 3.44
- 4: C1-C2-C3-C4 164°; C5-C6-C7-C8 -72°; C6-C7-C8-S9 83°; C11-C12-P13-C14 44°; C5-C6-C16-C17 -77° | 4.22
- 5: C1-C2-C3-C4 73°; C5-C6-C7-C8 -65°; C6-C7-C8-S9 72°; C11-C12-P13-C14 89°; C5-C6-C16-C17 -57° | 5.01

CC[C@@H]1CC[C@@H](N(O)C(=O)OC)SC1:

- 1: C1-C2-C3-C4 63°; C5-C6-N7-O8 58°; C6-N7-O8-H26 142°; C6-N7-C9-O10 -146°; N7-C9-O11-C12 178°; C2 on C3 equatorial; N7 on C6 equatorial; hydrogen bond O8-H···O10 1.93 Å | 0.00
- 2: C1-C2-C3-C4 -57°; C5-C6-N7-O8 60°; C6-N7-O8-H26 137°; C6-N7-C9-O10 -143°; N7-C9-O11-C12 178°; hydrogen bond O8-H···O10 1.92 Å | 0.19
- 3: C1-C2-C3-C4 -174°; C5-C6-N7-O8 58°; C6-N7-O8-H26 67°; C6-N7-C9-O10 27°; N7-C9-O11-C12 -176°; C2 on C3 equatorial; N7 on C6 equatorial | 0.63
- 4: C1-C2-C3-C4 -63°; C5-C6-N7-O8 52°; C6-N7-O8-H26 110°; C6-N7-C9-O10 -21°; N7-C9-O11-C12 177°; C2 on C3 equatorial; N7 on C6 equatorial | 0.87
- 5: C1-C2-C3-C4 63°; C5-C6-N7-O8 52°; C6-N7-O8-H26 109°; C6-N7-C9-O10 -21°; N7-C9-O11-C12 176°; C2 on C3 equatorial; N7 on C6 equatorial | 1.70